**Computed electron affinities of radicals (gas phase, 298.15 K, machine-learned potential, ±2 kJ/mol)**

radical,anion,electron affinity (kJ/mol)
BrC1=C[N]C=N1,Brc1c[n-]cn1,285.2
BrC1=NC(c2ccccc2)=C[N]1,Brc1nc(-c2ccccc2)c[n-]1,290.2
BrC1=NC(Cc2ccccc2)=C[N]1,Brc1nc(Cc2ccccc2)c[n-]1,286.4
BrC1=NC=C[N]1,Brc1ncc[n-]1,286.9
[C]#Cc1c[nH]c(Br)n1,[C-]#Cc1c[nH]c(Br)n1,297.2
C#CC1=C[N]C(Br)=N1,C#Cc1c[n-]c(Br)n1,310.1
[C]#Cc1c[nH]c(C(=O)OC)n1,[C-]#Cc1c[nH]c(C(=O)OC)n1,302.0
C#CC1=C[N]C(C(=O)OC)=N1,C#Cc1c[n-]c(C(=O)OC)n1,327.8